Computed heats of reaction (gas phase, 298.15 K, from a machine-learned potential, ±3 kJ/mol):

reaction                                             type                                                heat of reaction (kJ/mol)  Gibbs energy of reaction (kJ/mol)
C#CCC=COC(C)=O + Br = C#CCC(Br)COC(C)=O              addition of hydrogen bromide to the C=C bond        -71.8                      -25.0
C=CCN=CC[N+](=O)[O-] + Cl = CC(Cl)CN=CC[N+](=O)[O-]  addition of hydrogen chloride to the C=C bond       -78.7                      -32.5
CC(=O)C1CN1C(=O)O + C#N = CC(O)(C#N)C1CN1C(=O)O      addition of hydrogen cyanide to the carbonyl group  -51.3                      -1.7